**Enthalpies of isomers of C10H13F3O, computed (isolated molecules, 298.15 K, from a machine-learned potential, ±0.6 kcal/mol)**

isomer,relative enthalpy (kcal/mol)
C=C[C@H](OC/C=C/C1CC1)C(F)(F)F,46.4
C=C(CO/C=C/C1CCC1)C(F)(F)F,43.2
FC(F)(F)O[C@H]1C[C@@H]1/C=C/C1CCC1,41.3
FC(F)(F)O/C=C(\C1CCC1)C1CC1,40.9
C=C/C=C(\C(=O)C(F)(F)F)C(C)(C)C,19.7
O=C1CC[C@H](C(F)(F)F)C[C@@H]1C1CC1,0.0